Computed torsional profiles (gas phase, the rest relaxed at each angle, atoms numbered as in the SMILES, hydrogens last, ±0.1 kcal/mol)

phenol (Oc1ccccc1):

| H8-O1-C2-C3 angle (degrees) | energy (kcal/mol) |
| --- | --- |
| 0 | 0.0 |
| 30 | 0.8 |
| 60 | 2.5 |
| 90 | 3.4 |
| 120 | 2.7 |
| 150 | 0.9 |
| 180 | 0.0 |
| 210 | 0.9 |
| 240 | 2.7 |
| 270 | 3.4 |
| 300 | 2.5 |
| 330 | 0.8 |

CS(=O)(=O)[C@@H]1CCO1:

| C1-S2-C5-C6 angle (degrees) | energy (kcal/mol) |
| --- | --- |
| 0 | 8.0 |
| 30 | 4.6 |
| 60 | 2.4 |
| 90 | 3.8 |
| 120 | 3.0 |
| 150 | 0.2 |
| 180 | 1.0 |
| 210 | 4.7 |
| 240 | 6.3 |
| 270 | 4.3 |
| 300 | 4.6 |
| 330 | 7.8 |

CS(=O)(=O)C(Cl)Cl:

| C1-S2-C5-Cl6 angle (degrees) | energy (kcal/mol) |
| --- | --- |
| 0 | 4.4 |
| 30 | 2.4 |
| 60 | 0.0 |
| 90 | 1.8 |
| 120 | 4.3 |
| 150 | 3.1 |
| 180 | 1.4 |
| 210 | 3.1 |
| 240 | 4.3 |
| 270 | 1.8 |
| 300 | 0.0 |
| 330 | 2.4 |

CC1(Oc2ccccc2)OCCO1:

| C1-C2-O3-C4 angle (degrees) | energy (kcal/mol) |
| --- | --- |
| 0 | 3.8 |
| 30 | 1.9 |
| 60 | 0.6 |
| 90 | 1.7 |
| 120 | 2.8 |
| 150 | 1.8 |
| 180 | 0.0 |
| 210 | 1.8 |
| 240 | 2.8 |
| 270 | 1.7 |
| 300 | 0.6 |
| 330 | 1.9 |

O=C=Cc1ccncc1:

| C2-C3-C4-C5 angle (degrees) | energy (kcal/mol) |
| --- | --- |
| 0 | 0.0 |
| 30 | 0.8 |
| 60 | 3.1 |
| 90 | 4.8 |
| 120 | 3.1 |
| 150 | 0.9 |
| 180 | 0.0 |
| 210 | 0.9 |
| 240 | 3.1 |
| 270 | 4.8 |
| 300 | 3.1 |
| 330 | 0.8 |